Isomers of C19H31N2O2P, computed (isolated molecules, 298.15 K, ±0.3 kcal/mol)

{"isomer": "Cc1ccc(/C=N\\[C@]2(CCO)CCCCO[C@H]2[P@@](C)CCN)cc1", "delta_h_relative_to_the_lowest_isomer_listed_kcal_per_mol": 13.9}
{"isomer": "Cc1ccc(/C=N/[C@]2(CCO)CCCCO[C@@H]2[P@@](C)CCN)cc1", "delta_h_relative_to_the_lowest_isomer_listed_kcal_per_mol": 0.5}
{"isomer": "Cc1ccc(/C=N\\[C@]2(CCO)CCCCO[C@H]2[P@](C)CCN)cc1", "delta_h_relative_to_the_lowest_isomer_listed_kcal_per_mol": 12.3}
{"isomer": "Cc1ccc(/C=N/[C@]2(CCO)CCCCO[C@H]2[P@](C)CCN)cc1", "delta_h_relative_to_the_lowest_isomer_listed_kcal_per_mol": 0.0}